Computed geometry (gas phase, Å, at the energy minimum):

NCCC(=O)O/N=C/CCl, C5H9ClN2O2:

19
NCCC(=O)O/N=C/CCl
N 0.3328 -3.1372 -1.3085
C -0.6451 -2.2507 -1.9314
C -1.1007 -1.2001 -0.9366
C 0.0244 -0.2807 -0.5461
O 1.1238 -0.2620 -1.0128
O -0.4134 0.5565 0.4488
N 0.5681 1.4889 0.8440
C 0.1169 2.1720 1.8179
C 1.0022 3.2192 2.3901
Cl 0.1963 4.8093 2.2727
H 1.2154 -2.6495 -1.2230
H 0.4989 -3.9423 -1.8958
H -1.5109 -2.8455 -2.2190
H -0.2712 -1.7512 -2.8305
H -1.9009 -0.5843 -1.3512
H -1.4863 -1.6717 -0.0330
H -0.8769 2.0176 2.2269
H 1.1900 3.0430 3.4452
H 1.9365 3.2688 1.8423

Rotational constants (GHz): 4.954, 0.325, 0.317

N#CCC(=O)COC(F)(F)F, C5H4F3NO2:

15
N#CCC(=O)COC(F)(F)F
N 2.3206 -0.1805 -1.7540
C 1.6758 0.6376 -1.2535
C 0.8116 1.6451 -0.6441
C -0.6513 1.2167 -0.6942
O -1.4971 1.9101 -1.1947
C -1.0068 -0.1364 -0.1159
O -0.0735 -0.4291 0.9247
C -0.1427 -1.6845 1.4066
F 0.7710 -1.8126 2.3451
F 0.0759 -2.5992 0.4634
F -1.3406 -1.9487 1.9352
H 0.9021 2.5913 -1.1706
H 1.1099 1.7749 0.3963
H -2.0239 -0.1038 0.2668
H -0.9311 -0.8810 -0.9109

Rotational constants (GHz): 1.659, 0.744, 0.595

O=C(Cc1ccco1)SCc1ccccc1, C13H12O2S:

28
O=C(Cc1ccco1)SCc1ccccc1
O -0.8663 -2.3678 0.1713
C -1.5886 -1.4923 0.5783
C -1.7409 -1.1598 2.0450
C -0.6732 -0.1922 2.4287
C 0.4352 0.2716 1.7998
C 1.0458 1.1991 2.7068
C 0.2611 1.2216 3.8086
O -0.7997 0.3793 3.6583
S -2.5081 -0.4156 -0.4871
C -1.6567 -0.7930 -2.0456
C -0.2764 -0.2018 -2.0756
C -0.1025 1.1826 -2.1221
C 1.1710 1.7347 -2.1113
C 2.2895 0.9067 -2.0522
C 2.1243 -0.4720 -2.0088
C 0.8462 -1.0244 -2.0190
H -2.7198 -0.7160 2.2357
H -1.6549 -2.0847 2.6156
H 0.7761 -0.0067 0.8163
H 1.9455 1.7671 2.5527
H 0.3078 1.7524 4.7408
H -1.6297 -1.8741 -2.1574
H -2.2930 -0.3708 -2.8219
H -0.9705 1.8291 -2.1507
H 1.2927 2.8080 -2.1455
H 3.2815 1.3355 -2.0397
H 2.9874 -1.1208 -1.9599
H 0.7159 -2.0958 -1.9614

Rotational constants (GHz): 0.657, 0.394, 0.297

CC(=O)CCNC(=O)[C@H](N)C=O, C7H12N2O3:

24
CC(=O)CCNC(=O)[C@H](N)C=O
C -0.0911 1.9666 2.8934
C 0.6356 0.9083 2.1082
O 1.7034 1.1229 1.5750
C -0.0353 -0.4455 2.0117
C 0.6859 -1.3839 1.0601
N 0.6471 -0.9029 -0.3029
C -0.3532 -1.2290 -1.1326
O -1.2848 -1.9725 -0.8560
C -0.2800 -0.5766 -2.5183
N 0.8974 0.2315 -2.7360
C -1.5447 0.2472 -2.6770
O -1.5299 1.3798 -3.0923
H -0.3500 1.5939 3.8845
H 0.5230 2.8574 2.9758
H -1.0262 2.2104 2.3879
H -0.0727 -0.8740 3.0175
H -1.0733 -0.3121 1.6984
H 1.7275 -1.4867 1.3548
H 0.2104 -2.3618 1.0770
H 1.3064 -0.2138 -0.6315
H -0.3836 -1.4115 -3.2199
H 0.6168 1.1218 -3.1317
H 1.5431 -0.2110 -3.3707
H -2.4718 -0.2586 -2.3755

Rotational constants (GHz): 1.333, 0.523, 0.470

C=C/C=C\[C@H](O)CC(=O)O, C7H10O3:

20
C=C/C=C\[C@H](O)CC(=O)O
C 3.3295 0.3416 -1.2670
C 2.1361 0.4316 -0.6670
C 1.9159 0.0538 0.7200
C 0.7368 0.0741 1.3570
C -0.5786 0.4614 0.7547
O -1.3891 0.9450 1.8107
C -1.2296 -0.7423 0.0764
C -2.5656 -0.4001 -0.5179
O -3.1397 0.6549 -0.3903
O -3.0834 -1.4180 -1.2245
H 3.4653 0.6321 -2.2978
H 4.1951 -0.0270 -0.7328
H 1.2922 0.8040 -1.2352
H 2.7914 -0.2739 1.2682
H 0.6800 -0.2302 2.3946
H -0.4395 1.2475 0.0070
H -2.2066 1.2497 1.4031
H -0.5894 -1.1418 -0.7112
H -1.3788 -1.5439 0.8023
H -3.9421 -1.1188 -1.5502

Rotational constants (GHz): 2.191, 0.663, 0.564

CP(C)[C@H]1CC[C@@H]1S, C6H13PS:

21
CP(C)[C@H]1CC[C@@H]1S
C 1.6976 -0.3721 1.8894
P 0.5372 -1.2307 0.7518
C -0.9277 -1.3527 1.8525
C 0.0398 0.2094 -0.2683
C 1.0644 0.7544 -1.2978
C -0.0986 0.9700 -2.2914
C -0.9158 -0.0376 -1.4620
S -2.6936 0.1539 -1.2732
H 1.2392 0.5067 2.3464
H 2.5880 -0.0652 1.3416
H 2.0088 -1.0575 2.6769
H -0.7460 -2.1114 2.6132
H -1.7972 -1.6532 1.2694
H -1.1463 -0.4019 2.3418
H -0.3458 1.0240 0.3535
H 1.7381 -0.0345 -1.6334
H 1.6455 1.6249 -1.0045
H -0.5165 1.9718 -2.2003
H 0.0634 0.7402 -3.3418
H -0.7796 -1.0505 -1.8459
H -2.6549 1.4122 -0.8177

Rotational constants (GHz): 2.047, 0.984, 0.722